Calculated conformers (isolated molecules, atoms numbered as in the SMILES, hydrogens last, from a machine-learned potential, ±0.004 eV):

C=Cc1coc(C(N)=O)n1:

| conformer | shape | energy above the lowest (eV) |
| --- | --- | --- |
| 1 | C1-C2-C3-C4 180°; O5-C6-C7-N8 -180°; C6-C7-N8-H15 0° | 0.000 |
| 2 | C1-C2-C3-C4 1°; O5-C6-C7-N8 -180°; C6-C7-N8-H15 180° | 0.067 |
| 3 | C1-C2-C3-C4 -180°; O5-C6-C7-N8 -1°; C6-C7-N8-H15 3° | 0.139 |
| 4 | C1-C2-C3-C4 1°; O5-C6-C7-N8 -1°; C6-C7-N8-H15 2° | 0.214 |

C=Cc1coc(C=C)n1:

| conformer | shape | energy above the lowest (eV) |
| --- | --- | --- |
| 1 | C1-C2-C3-C4 -180°; O5-C6-C7-C8 0° | 0.000 |
| 2 | C1-C2-C3-C4 179°; O5-C6-C7-C8 -180° | 0.023 |
| 3 | C1-C2-C3-C4 -1°; O5-C6-C7-C8 0° | 0.076 |

C=Cc1coc(C=O)n1:

| conformer | shape | energy above the lowest (eV) |
| --- | --- | --- |
| 1 | C1-C2-C3-C4 180°; O5-C6-C7-O8 0° | 0.000 |
| 2 | C1-C2-C3-C4 1°; O5-C6-C7-O8 0° | 0.065 |
| 3 | C1-C2-C3-C4 180°; O5-C6-C7-O8 -180° | 0.089 |
| 4 | C1-C2-C3-C4 -1°; O5-C6-C7-O8 -180° | 0.157 |

C=Cc1coc(CC)n1:

| conformer | shape | energy above the lowest (eV) |
| --- | --- | --- |
| 1 | C1-C2-C3-C4 -179°; O5-C6-C7-C8 -66° | 0.000 |
| 2 | C1-C2-C3-C4 -6°; O5-C6-C7-C8 -66° | 0.078 |

C=Cc1coc(CN)n1:

| conformer | shape | energy above the lowest (eV) |
| --- | --- | --- |
| 1 | C1-C2-C3-C4 -180°; O5-C6-C7-N8 179°; C6-C7-N8-H16 -56° | 0.000 |
| 2 | C1-C2-C3-C4 179°; O5-C6-C7-N8 -56°; C6-C7-N8-H16 64° | 0.079 |
| 3 | C1-C2-C3-C4 180°; O5-C6-C7-N8 118°; C6-C7-N8-H16 56° | 0.080 |
| 4 | C1-C2-C3-C4 0°; O5-C6-C7-N8 -179°; C6-C7-N8-H16 -58° | 0.080 |
| 5 | C1-C2-C3-C4 0°; O5-C6-C7-N8 -120°; C6-C7-N8-H16 -172° | 0.156 |

C=Cc1coc(N(C)C)n1:

| conformer | shape | energy above the lowest (eV) |
| --- | --- | --- |
| 1 | C1-C2-C3-C4 -180°; O5-C6-N7-C8 27° | 0.000 |
| 2 | C1-C2-C3-C4 4°; O5-C6-N7-C8 -28° | 0.095 |